## Reaction thermochemistry (calculated, gas phase, 298.15 K, machine-learned potential, ±0.6 kcal/mol)

reaction: type, reaction enthalpy (kcal/mol), ΔG (kcal/mol)
COC1CSCN1 + ClCl = ClCOC1CSCN1 + Cl: chlorination of a saturated carbon, -32.5, -31.8
COC1CSCN1 + ClCl = COC1(Cl)CSCN1 + Cl: chlorination of a saturated carbon, -33.0, -32.2
COC1CSCN1 + OO = COC1CS(=O)CN1 + O: oxidation of the sulfur atom with hydrogen peroxide, -53.1, -51.6
COOC(=O)CC(C)(C)C + ClCl = COOC(=O)C(Cl)C(C)(C)C + Cl: chlorination of a saturated carbon, -25.9, -25.1
COOC(=O)CC(C)(C)C + C = CC(C)C + CCC(=O)OOC: exchange of groups with methane, 4.8, 2.5
COOC(=O)CC(C)(C)C + ClCl = COOC(=O)CC(C)(C)CCl + Cl: chlorination of a saturated carbon, -29.1, -28.2
COOC(=O)CC(C)(C)C + [H][H] = CC(C)(C)CC(=O)O + CO: reduction of the peroxide with hydrogen, -73.0, -76.6